# Enthalpies of isomers, calculated (isolated molecules, 298.15 K, machine-learned potential, ±0.9 kJ/mol)

## C13H23N

| isomer | ΔH relative to the lowest isomer listed (kJ/mol) |
| --- | --- |
| C1CC[C@H]2C[C@@H](NC3CC3)CC[C@@H]2C1 | 0.0 |
| C1CC[C@H]2C[C@H](NC3CC3)CC[C@@H]2C1 | 5.4 |
| C1CC[C@H]2C[C@H](NC3CC3)CC[C@H]2C1 | 19.5 |
| C1CC[C@H]2C[C@@H](NC3CC3)CC[C@H]2C1 | 24.2 |

## C5H8N2O2S

| isomer | ΔH relative to the lowest isomer listed (kJ/mol) |
| --- | --- |
| C[S@](=O)C[C@@](N)(C#N)C=O | 0.0 |
| C[S@](=O)C[C@](N)(C#N)C=O | 5.9 |